**Computed conformers (gas phase, atoms numbered as in the SMILES, hydrogens last, ±0.4 kJ/mol)**

**N[C@H](N[C@@H]1CCCCS1)[C@H]1CCc2ccncc2C1**

conformer: shape | ΔE (kJ/mol)
1: H20-N1-C2-N3 -153°; N1-C2-N3-C4 62°; C2-N3-C4-C5 -157°; N1-C2-C10-C11 179°; N3 on C4 equatorial | 0.0
2: H20-N1-C2-N3 71°; N1-C2-N3-C4 160°; C2-N3-C4-C5 -142°; N1-C2-C10-C11 -60°; N3 on C4 axial | 2.1
3: H20-N1-C2-N3 61°; N1-C2-N3-C4 -88°; C2-N3-C4-C5 -167°; N1-C2-C10-C11 -175°; N3 on C4 axial | 3.5
4: H20-N1-C2-N3 -65°; N1-C2-N3-C4 133°; C2-N3-C4-C5 -167°; N1-C2-C10-C11 -64°; N3 on C4 axial | 4.8
5: H20-N1-C2-N3 63°; N1-C2-N3-C4 71°; C2-N3-C4-C5 -159°; N1-C2-C10-C11 73°; N3 on C4 equatorial | 13.0

**CN(C)c1cccc(/C=N/O)c1**

1: C1-N2-C4-C5 -19°; C7-C8-C9-N10 -180°; C9-N10-O11-H23 -180° | 0.0
2: C1-N2-C4-C5 16°; C7-C8-C9-N10 0°; C9-N10-O11-H23 -180° | 1.5
3: C1-N2-C4-C5 -137°; C7-C8-C9-N10 1°; C9-N10-O11-H23 180° | 3.2

**CN(C)c1cccc(/C=N\O)c1**

1: C1-N2-C4-C5 -164°; C7-C8-C9-N10 -179°; C9-N10-O11-H23 180° | 0.0
2: C1-N2-C4-C5 -19°; C7-C8-C9-N10 -1°; C9-N10-O11-H23 -180° | 1.7

**C[Si](C)(C)CSC(=O)CCC#N**

1: C1-Si2-C5-S6 55°; Si2-C5-S6-C7 -91°; C5-S6-C7-O8 -5°; S6-C7-C9-C10 154°; C7-C9-C10-C11 176° | 0.0
2: C1-Si2-C5-S6 57°; Si2-C5-S6-C7 -93°; C5-S6-C7-O8 1°; S6-C7-C9-C10 -150°; C7-C9-C10-C11 -176° | 0.3
3: C1-Si2-C5-S6 54°; Si2-C5-S6-C7 -92°; C5-S6-C7-O8 1°; S6-C7-C9-C10 -144°; C7-C9-C10-C11 -176° | 0.4
4: C1-Si2-C5-S6 -176°; Si2-C5-S6-C7 91°; C5-S6-C7-O8 4°; S6-C7-C9-C10 -148°; C7-C9-C10-C11 69° | 1.6
5: C1-Si2-C5-S6 -61°; Si2-C5-S6-C7 180°; C5-S6-C7-O8 0°; S6-C7-C9-C10 -180°; C7-C9-C10-C11 -180° | 1.6

**CC(=O)C/C=N/OC(=O)CCCO**

1: C1-C2-C4-C5 -170°; C2-C4-C5-N6 126°; C5-N6-O7-C8 178°; N6-O7-C8-O9 0°; O7-C8-C10-C11 -171°; hydrogen bond O13-H···O9 2.19 Å | 0.0
2: C1-C2-C4-C5 169°; C2-C4-C5-N6 -128°; C5-N6-O7-C8 -172°; N6-O7-C8-O9 2°; O7-C8-C10-C11 -163°; hydrogen bond O13-H···O9 2.27 Å | 0.8
3: C1-C2-C4-C5 -166°; C2-C4-C5-N6 -105°; C5-N6-O7-C8 -153°; N6-O7-C8-O9 174°; O7-C8-C10-C11 103°; hydrogen bond O13-H···O3 2.04 Å | 3.7
4: C1-C2-C4-C5 -85°; C2-C4-C5-N6 104°; C5-N6-O7-C8 166°; N6-O7-C8-O9 -5°; O7-C8-C10-C11 -174° | 4.1
5: C1-C2-C4-C5 88°; C2-C4-C5-N6 -106°; C5-N6-O7-C8 -178°; N6-O7-C8-O9 1°; O7-C8-C10-C11 172° | 5.9

**CC(=O)C/C=N\OC(=O)CCCO**

1: C1-C2-C4-C5 177°; C2-C4-C5-N6 176°; C5-N6-O7-C8 -174°; N6-O7-C8-O9 -174°; O7-C8-C10-C11 -102°; hydrogen bond O13-H···N6 2.08 Å | 0.0
2: C1-C2-C4-C5 -178°; C2-C4-C5-N6 178°; C5-N6-O7-C8 -171°; N6-O7-C8-O9 5°; O7-C8-C10-C11 -160° | 2.8
3: C1-C2-C4-C5 -71°; C2-C4-C5-N6 95°; C5-N6-O7-C8 -179°; N6-O7-C8-O9 -179°; O7-C8-C10-C11 175°; hydrogen bond O13-H···O9 2.18 Å | 3.1
4: C1-C2-C4-C5 83°; C2-C4-C5-N6 -97°; C5-N6-O7-C8 -174°; N6-O7-C8-O9 -175°; O7-C8-C10-C11 174°; hydrogen bond O13-H···O9 2.18 Å | 3.8
5: C1-C2-C4-C5 -84°; C2-C4-C5-N6 102°; C5-N6-O7-C8 -165°; N6-O7-C8-O9 1°; O7-C8-C10-C11 -77°; hydrogen bond O13-H···O9 2.24 Å | 5.2